# Computed isomers (isolated molecules, 298.15 K)

## C10H17PSi (±0.5 kcal/mol)

isomer	relative enthalpy (kcal/mol)
CP(C)C[SiH2]Cc1ccccc1	0.0
Cc1ccc([SiH2]CP(C)C)cc1	0.7
Cc1ccc(C[SiH2]P(C)C)cc1	1.0
CP(C)[SiH2]CCc1ccccc1	5.9

## C7H8O3 (±0.2 kcal/mol)

isomer	relative enthalpy (kcal/mol)
O/C=C/OCc1ccco1	5.5
O/C=C\OCc1ccco1	0.0

## C5H7FN2 (±0.18 kcal/mol)

isomer	relative enthalpy (kcal/mol)
N#CC/C=N\CCF	3.3
N#CC/C=N/CCF	0.0

## C9H10O (±0.2 kcal/mol)

isomer	relative enthalpy (kcal/mol)
C#CC[C@@H](C=O)/C=C/C=C	0.0
C#CC[C@@H](C=O)/C=C\C=C	1.2

## C12H12O4 (±0.3 kcal/mol)

isomer	relative enthalpy (kcal/mol)
O=C(O)[C@@H]1C[C@H](Cc2ccccc2)OC1=O	0.0
O=C(O)[C@@H]1C[C@@H](Cc2ccccc2)OC1=O	0.2

## C10H10N2O4 (±0.3 kcal/mol)

isomer	relative enthalpy (kcal/mol)
Nc1ccc(/C=N\OC(=O)CC(=O)O)cc1	1.8
Nc1ccc(/C=N/OC(=O)CC(=O)O)cc1	0.0

## C5H6ClNO4 (±0.2 kcal/mol)

isomer	relative enthalpy (kcal/mol)
O=C(/C=C(/O)[N+](=O)[O-])CCCl	8.7
O=C(/C=C(\O)[N+](=O)[O-])CCCl	0.0

## C5H12O2S2 (±0.4 kcal/mol)

isomer	relative enthalpy (kcal/mol)
CSC[C@@H](CO)[S@@](C)=O	17.4
CSCCCS(C)(=O)=O	2.9
CS[C@@H](C)CS(C)(=O)=O	2.8
C[C@@H](CS)CS(C)(=O)=O	0.1
C[C@@H](CCS)S(C)(=O)=O	0.0
CCCSCS(C)(=O)=O	3.0
CSC[C@@H](C)S(C)(=O)=O	1.9